## Torsional profiles (calculated, gas phase, the rest relaxed at each angle, atoms numbered as in the SMILES, hydrogens last, ±0.004 eV)

### CS(=O)(=O)C1=CC(=O)OC1=O

C1-S2-C5-C6 angle (degrees): torsional energy (eV)
- -165: 0.059
- -150: 0.019
- -135: 0.000
- -120: 0.012
- -105: 0.055
- -90: 0.118
- -75: 0.187
- -60: 0.237
- -45: 0.246
- -30: 0.220
- -15: 0.190
- 0: 0.178
- 15: 0.190
- 30: 0.220
- 45: 0.246
- 60: 0.237
- 75: 0.187
- 90: 0.118
- 105: 0.055
- 120: 0.012
- 135: 0.000
- 150: 0.019
- 165: 0.059
- 180: 0.082

### C=C[C@@H]1C(=O)OC[C@@H]1[S@@](C)=O

C7-C8-S9-C10 angle (degrees): torsional energy (eV)
- -165: 0.003
- -150: 0.069
- -135: 0.183
- -120: 0.265
- -105: 0.273
- -90: 0.222
- -75: 0.159
- -60: 0.128
- -45: 0.121
- -30: 0.132
- -15: 0.170
- 0: 0.206
- 15: 0.191
- 30: 0.123
- 45: 0.044
- 60: 0.000
- 75: 0.010
- 90: 0.068
- 105: 0.167
- 120: 0.231
- 135: 0.233
- 150: 0.174
- 165: 0.084
- 180: 0.010

### FCCCBr

C2-C3-C4-Br5 angle (degrees): torsional energy (eV)
- -165: 0.043
- -150: 0.089
- -135: 0.137
- -120: 0.152
- -105: 0.117
- -90: 0.052
- -75: 0.002
- -60: 0.000
- -45: 0.051
- -30: 0.137
- -15: 0.223
- 0: 0.276
- 15: 0.223
- 30: 0.137
- 45: 0.051
- 60: 0.000
- 75: 0.002
- 90: 0.052
- 105: 0.117
- 120: 0.152
- 135: 0.137
- 150: 0.089
- 165: 0.043
- 180: 0.026

### Fc1ccc(CC#C[C@@H]2CO2)cc1

C4-C5-C6-C7 angle (degrees): torsional energy (eV)
- -165: 0.001
- -150: 0.003
- -135: 0.006
- -120: 0.011
- -105: 0.015
- -90: 0.017
- -75: 0.017
- -60: 0.014
- -45: 0.008
- -30: 0.003
- -15: 0.000
- 0: 0.000
- 15: 0.001
- 30: 0.003
- 45: 0.006
- 60: 0.011
- 75: 0.015
- 90: 0.017
- 105: 0.017
- 120: 0.014
- 135: 0.008
- 150: 0.003
- 165: 0.001
- 180: 0.000